Enthalpies of isomers (calculated, gas phase, 298.15 K)

C11H15N3 (±0.01 eV)

isomer: ΔH relative to the lowest isomer listed (eV)
c1ncc2c(n1)CCN[C@H]1CCC[C@@H]21: 0.067
c1ncc2c(n1)CCN[C@H]1CCC[C@H]21: 0.000

C10H14F2N2OS (±0.011 eV)

CN[C@]1(C(F)F)CC[C@H](Oc2cnsc2)C1: 0.006
CN[C@]1(C(F)F)CC[C@@H](Oc2cnsc2)C1: 0.000

C6H9FO2S (±0.02 eV)

C=C(CO/C=C\F)[S@](C)=O: 3.054
C=C[C@H](F)O/C=C/[S@](C)=O: 2.565
FCCC(=S)OC[C@H]1CO1: 2.174
C[S@](=O)/C=C/[C@@H](C=O)CF: 2.145
C[S@](=O)CC(=O)/C=C/CF: 1.783
CS(=O)(=O)/C=C/C=C/CF: 1.781
CS[C@H](O)/C=C/C(=O)CF: 1.293
CC(=O)COC(=S)CCF: 0.906
CC(=O)CCC(=S)OCF: 0.742
CC(=O)[C@H]1CO[C@@H](F)SC1: 0.625
CSC(=O)CCC(=O)CF: 0.323
COC(=O)[C@H]1CC[C@H](F)S1: 0.000

C10H9F4N (±0.011 eV)

C/N=C(/F)Cc1ccc(C(F)(F)F)cc1: 0.145
C/N=C(\F)Cc1ccc(C(F)(F)F)cc1: 0.000

C11H19BrN2O2 (±0.011 eV)

CO[C@]1(Br)N[C@H]2CCCC[C@@H]2C[C@H]1C(N)=O: 0.291
CO[C@]1(Br)N[C@H]2CCCC[C@H]2C[C@@H]1C(N)=O: 0.267
CO[C@]1(Br)N[C@H]2CCCC[C@H]2C[C@H]1C(N)=O: 0.213
CO[C@]1(Br)N[C@@H]2CCCC[C@H]2C[C@H]1C(N)=O: 0.000

C9H17BrO3S (±0.01 eV)

CCO[C@]1(S(C)(=O)=O)CCC[C@H](Br)C1: 0.068
CCO[C@]1(S(C)(=O)=O)CCC[C@@H](Br)C1: 0.000

C5H7NO3S (±0.009 eV)

NC(=O)/C=C\C(=O)OCS: 0.094
NC(=O)/C=C/C(=O)OCS: 0.000

C10H16O2 (±0.02 eV)

C#CCC(CC1CC1)(OC)OC: 3.473
C=C[C@H](CC1CCC1)OC(C)=O: 1.185
C=C[C@H]1C(=O)OC[C@@H]1C(C)(C)C: 0.362
CC[C@H]1C=CCC[C@@H]1OC(C)=O: 0.000